Deprotonation enthalpy by substituent, computed (isolated molecules, 298.15 K, from a machine-learned potential, ±1.9 kJ/mol)

| substituent | molecule | product | deprotonation enthalpy (kJ/mol) |
| --- | --- | --- | --- |
| cyano | N#Cc1cc(N)n[nH]1 | N#Cc1cc(N)n[n-]1 | 1405.5 |
| 4-cyanophenyl | N#Cc1ccc(-c2cc(N)n[nH]2)cc1 | N#Cc1ccc(-c2cc(N)n[n-]2)cc1 | 1410.4 |
| vinyl | C=Cc1cc(N)n[nH]1 | C=Cc1cc(N)n[n-]1 | 1464.9 |
| bromo | Nc1cc(Br)[nH]n1 | Nc1cc(Br)[n-]n1 | 1439.9 |
| fluoro | Nc1cc(F)[nH]n1 | Nc1cc(F)[n-]n1 | 1447.4 |
| acetamido | CC(=O)Nc1cc(N)n[nH]1 | CC(=O)Nc1cc(N)n[n-]1 | 1451.9 |
| benzyl | Nc1cc(Cc2ccccc2)[nH]n1 | Nc1cc(Cc2ccccc2)[n-]n1 | 1472.3 |
| 4-methoxyphenyl | COc1ccc(-c2cc(N)n[nH]2)cc1 | COc1ccc(-c2cc(N)n[n-]2)cc1 | 1461.2 |